Calculated isomers (gas phase, 298.15 K):

C5H8N2O2 (±0.19 kcal/mol):

isomer	enthalpy above the lowest of these (kcal/mol)
C=CCN/C=C\[N+](=O)[O-]	0.0
C=CCN/C=C/[N+](=O)[O-]	3.5

C10H10F3NO (±0.2 kcal/mol):

isomer	enthalpy above the lowest of these (kcal/mol)
OC/C=N/Cc1ccc(C(F)(F)F)cc1	0.0
OC/C=N\Cc1ccc(C(F)(F)F)cc1	6.8

C7H13NO3S (±0.5 kcal/mol):

isomer	enthalpy above the lowest of these (kcal/mol)
CSC[C@H](C)OC(=O)CC(N)=O	0.0
CC(=O)NCC(=O)O[C@H](C)CS	2.9
CC(=O)OCC(=O)SCN(C)C	25.4
CC(=O)NC/C=C/CS(C)(=O)=O	29.1
CN(C)CC(=S)OCCC(=O)O	32.5
CO/C(COC(C)=O)=N/CSC	35.0
COC(=O)C/C(=N\CSC)OC	35.7
CC(=O)OCOC(=S)CN(C)C	39.7
C/N=C(\CCC(C)=O)S(C)(=O)=O	42.3
CO/C(CC(C)=O)=N/C[S@](C)=O	52.1
CO/C(C[S@](C)=O)=N/CC(C)=O	53.9
CC(C)(C)CC(=S)OC[N+](=O)[O-]	90.3